# Enthalpies of isomers, computed (gas phase, 298.15 K)

## C5H11NO2S (±0.018 eV)

| isomer | relative enthalpy (eV) |
| --- | --- |
| OCN1CCO[C@H](S)C1 | 0.000 |
| CS[C@H]1CN(O)CCO1 | 1.254 |

## C12H13ClN2O2 (±0.03 eV)

| isomer | relative enthalpy (eV) |
| --- | --- |
| O=C(c1cccc(Cl)c1)N1CO[C@H]2NCC[C@H]21 | 0.000 |
| C=Cc1nc([C@](C)(Cl)COC)cc2ncoc12 | 0.952 |

## C5H6F2OS (±0.008 eV)

| isomer | relative enthalpy (eV) |
| --- | --- |
| O=C[C@H](S)/C=C/C(F)F | 0.000 |
| O=C[C@H](S)/C=C\C(F)F | 0.083 |